Bond dissociation enthalpies (calculated, gas phase, 298.15 K, some bonds left out, from a machine-learned potential, ±2 kJ/mol)

**CC(C)C1CCCC(C(N)=O)N1**

bond	radicals formed	bond dissociation enthalpy (kJ/mol)
C-C	isopropyl radical (C[CH]C) + NC(=O)C1CCC[CH]N1	340
C-C	CC(C)C1CCC[CH]N1 + N[C]=O	343
C-C	methyl radical ([CH3]) + C[CH]C1CCCC(C(N)=O)N1	366
C-H	CC(C)[C]1CCCC(C(N)=O)N1 + hydrogen atom ([H])	384
N-H	CC(C)C1CCCC(C(N)=O)[N]1 + hydrogen atom ([H])	389
C-H	C[C](C)C1CCCC(C(N)=O)N1 + hydrogen atom ([H])	403
C-H	CC(C)C1C[CH]CC(C(N)=O)N1 + hydrogen atom ([H])	414
C-N	CC(C)C1CCCC([C]=O)N1 + amino radical ([NH2])	416
C-H	CC(C)C1[CH]CCC(C(N)=O)N1 + hydrogen atom ([H])	418
C-H	CC(C)C1CC[CH]C(C(N)=O)N1 + hydrogen atom ([H])	420
C-H	[CH2]C(C)C1CCCC(C(N)=O)N1 + hydrogen atom ([H])	422
N-H	CC(C)C1CCCC(C([NH])=O)N1 + hydrogen atom ([H])	476

**CC(C)C1CCCC(CO)N1**

bond	radicals formed	bond dissociation enthalpy (kJ/mol)
C-C	isopropyl radical (C[CH]C) + OCC1CCC[CH]N1	339
C-C	CC(C)C1CCC[CH]N1 + [CH2]O	342
C-C	methyl radical ([CH3]) + C[CH]C1CCCC(CO)N1	366
C-H	CC(C)C1CCC[C](CO)N1 + hydrogen atom ([H])	379
C-H	CC(C)[C]1CCCC(CO)N1 + hydrogen atom ([H])	383
N-H	CC(C)C1CCCC(CO)[N]1 + hydrogen atom ([H])	393
C-H	CC(C)C1CCCC([CH]O)N1 + hydrogen atom ([H])	394
C-O	[CH2]C1CCCC(C(C)C)N1 + hydroxyl radical ([OH])	402
C-H	C[C](C)C1CCCC(CO)N1 + hydrogen atom ([H])	407
C-H	CC(C)C1C[CH]CC(CO)N1 + hydrogen atom ([H])	412
C-H	CC(C)C1[CH]CCC(CO)N1 + hydrogen atom ([H])	420
C-H	CC(C)C1CC[CH]C(CO)N1 + hydrogen atom ([H])	420
C-H	[CH2]C(C)C1CCCC(CO)N1 + hydrogen atom ([H])	423
O-H	CC(C)C1CCCC(C[O])N1 + hydrogen atom ([H])	440